## Reaction enthalpies from bond strengths (computed, gas phase, 298.15 K, bond dissociation enthalpies in kJ/mol, ±2 kJ/mol)

CC(F)CCS(C)(=O)=O + [H][H] -> CS(=O)(=O)CCCF + C
Broken: C-C in CC(F)CCS(C)(=O)=O 389.4, H-H in [H][H] 435.4
Formed: C-H in CS(=O)(=O)CCCF 418.0, C-H in C 438.0
ΔH = 824.8 - 856.0 = -31.2 kJ/mol

CC(N)CCC(C)(C)C + S -> CC(N)CS + CC(C)(C)C
Broken: C-C in CC(N)CCC(C)(C)C 373.5, S-H in S 380.5
Formed: C-S in CC(N)CS 320.4, C-H in CC(C)(C)C 428.9
ΔH = 754.0 - 749.3 = 4.7 kJ/mol

CC(N)CCC1CC1 + F -> CC(N)CCF + C1CC1
Broken: C-C in CC(N)CCC1CC1 408.4, F-H in F 570.3
Formed: C-F in CC(N)CCF 471.9, C-H in C1CC1 454.7
ΔH = 978.7 - 926.6 = 52.1 kJ/mol

CC(N)CCN(C)C + S -> CS + CNCCC(C)N
Broken: C-N in CC(N)CCN(C)C 327.6, S-H in S 380.5
Formed: C-S in CS 311.1, N-H in CNCCC(C)N 394.8
ΔH = 708.1 - 705.9 = 2.2 kJ/mol

CC(N)CCS(C)(=O)=O + C -> CC(C)CCS(C)(=O)=O + N
Broken: C-N in CC(N)CCS(C)(=O)=O 367.7, C-H in C 438.0
Formed: C-C in CC(C)CCS(C)(=O)=O 370.8, N-H in N 448.6
ΔH = 805.7 - 819.4 = -13.7 kJ/mol